**Calculated enthalpies of isomers of C7H9F3O2 (isolated molecules, 298.15 K, ±0.9 kJ/mol)**

{"isomer": "C=C[C@H](O/C=C\\CO)C(F)(F)F", "relative_enthalpy_kj_per_mol": 3.6}
{"isomer": "C=C[C@H](O/C=C/CO)C(F)(F)F", "relative_enthalpy_kj_per_mol": 0.0}